## Bonds broken and formed, computed (isolated molecules, 298.15 K, bond dissociation enthalpies in kcal/mol, from a machine-learned potential, ±0.6 kcal/mol)

CC(=O)ONCc1ccc(F)cc1 + C → CC(C)=O + ONCc1ccc(F)cc1; broken C-O in CC(=O)ONCc1ccc(F)cc1 70.1, C-H in C 104.7; formed C-C in CC(C)=O 84.2, O-H in ONCc1ccc(F)cc1 75.8; ΔH 174.8 - 160.0 = 14.8 kcal/mol

CCCC(=O)C=CCBr + OO → CC(O)CC(=O)C=CCBr + O; broken C-H in CCCC(=O)C=CCBr 98.8, O-O in OO 50.1; formed C-O in CC(O)CC(=O)C=CCBr 97.5, H-O in O 118.6; ΔH 148.9 - 216.1 = -67.2 kcal/mol